## Bond dissociation enthalpy by substituent, computed (gas phase, 298.15 K, from a machine-learned potential, ±1.9 kJ/mol)

substituent,molecule,product,bond dissociation enthalpy (kJ/mol)
propargyl,C#CCC(=C=O)CN,C#CCC(=C=O)[CH]N + [H],319.1
benzyl,NCC(=C=O)Cc1ccccc1,N[CH]C(=C=O)Cc1ccccc1 + [H],322.0
4-(trifluoromethyl)phenyl,NCC(=C=O)c1ccc(C(F)(F)F)cc1,N[CH]C(=C=O)c1ccc(C(F)(F)F)cc1 + [H],327.8
4-methoxyphenyl,COc1ccc(C(=C=O)CN)cc1,COc1ccc(C(=C=O)[CH]N)cc1 + [H],361.1
silyl,NCC([SiH3])=C=O,N[CH]C([SiH3])=C=O + [H],362.3
H,NCC=C=O,N[CH]C=C=O + [H],363.5
difluoromethyl,NCC(=C=O)C(F)F,N[CH]C(=C=O)C(F)F + [H],365.3